Conformers, computed (gas phase, atoms numbered as in the SMILES, hydrogens last, ±0.1 kcal/mol):

CC(=O)c1cnc(Oc2nnc(S(C)(=O)=O)o2)nn1:

{"conformer": "1", "shape": "C1-C2-C4-C5 -179°; N6-C7-O8-C9 179°; C7-O8-C9-N10 105°; N11-C12-S13-C14 3°", "energy_above_the_lowest_kcal_per_mol": 0.00}
{"conformer": "2", "shape": "C1-C2-C4-C5 -179°; N6-C7-O8-C9 -2°; C7-O8-C9-N10 106°; N11-C12-S13-C14 3°", "energy_above_the_lowest_kcal_per_mol": 0.38}

C[C@H]1N[C@H](S)C[C@H](C#N)[C@]1(CSc1cocn1)[P@](C)CS(C)(=O)=O:

{"conformer": "1", "shape": "N3-C4-S5-H31 78°; C7-C10-C11-S12 -61°; C10-C11-S12-C13 93°; C11-S12-C13-C14 95°; C7-C10-P18-C19 144°; C1 on C2 equatorial; S5 on C4 axial; C8 on C7 axial; C11 on C10 axial; P18 on C10 equatorial", "energy_above_the_lowest_kcal_per_mol": 0.00}
{"conformer": "2", "shape": "N3-C4-S5-H31 -59°; C7-C10-C11-S12 160°; C10-C11-S12-C13 101°; C11-S12-C13-C14 70°; C7-C10-P18-C19 -159°; C1 on C2 axial; S5 on C4 equatorial; C8 on C7 equatorial; C11 on C10 equatorial; P18 on C10 axial", "energy_above_the_lowest_kcal_per_mol": 0.83}
{"conformer": "3", "shape": "N3-C4-S5-H31 -77°; C7-C10-C11-S12 57°; C10-C11-S12-C13 -96°; C11-S12-C13-C14 -86°; C7-C10-P18-C19 -171°", "energy_above_the_lowest_kcal_per_mol": 1.15}
{"conformer": "4", "shape": "N3-C4-S5-H31 -76°; C7-C10-C11-S12 59°; C10-C11-S12-C13 -161°; C11-S12-C13-C14 -134°; C7-C10-P18-C19 -171°", "energy_above_the_lowest_kcal_per_mol": 1.81}
{"conformer": "5", "shape": "N3-C4-S5-H31 78°; C7-C10-C11-S12 -31°; C10-C11-S12-C13 -56°; C11-S12-C13-C14 -86°; C7-C10-P18-C19 -87°; C1 on C2 equatorial; S5 on C4 axial; C8 on C7 axial; C11 on C10 axial; P18 on C10 equatorial", "energy_above_the_lowest_kcal_per_mol": 2.03}

C[C@H]1N[C@H](S)C[C@H](C#N)[C@@]1(CSc1cocn1)[P@](C)CS(C)(=O)=O:

{"conformer": "1", "shape": "N3-C4-S5-H31 -75°; C7-C10-C11-S12 171°; C10-C11-S12-C13 87°; C11-S12-C13-C14 -149°; C7-C10-P18-C19 22°; C1 on C2 axial; S5 on C4 equatorial; C8 on C7 equatorial; C11 on C10 axial; P18 on C10 equatorial; hydrogen bond N3-H···N17 2.26 Å", "energy_above_the_lowest_kcal_per_mol": 0.00}
{"conformer": "2", "shape": "N3-C4-S5-H31 -75°; C7-C10-C11-S12 60°; C10-C11-S12-C13 -101°; C11-S12-C13-C14 124°; C7-C10-P18-C19 -154°; C1 on C2 equatorial; S5 on C4 axial; C8 on C7 axial; C11 on C10 equatorial; P18 on C10 axial", "energy_above_the_lowest_kcal_per_mol": 2.18}
{"conformer": "3", "shape": "N3-C4-S5-H31 79°; C7-C10-C11-S12 51°; C10-C11-S12-C13 107°; C11-S12-C13-C14 1°; C7-C10-P18-C19 76°; C1 on C2 equatorial; S5 on C4 axial; C8 on C7 axial; C11 on C10 equatorial; P18 on C10 axial", "energy_above_the_lowest_kcal_per_mol": 4.44}
{"conformer": "4", "shape": "N3-C4-S5-H31 57°; C7-C10-C11-S12 47°; C10-C11-S12-C13 -95°; C11-S12-C13-C14 133°; C7-C10-P18-C19 22°; C1 on C2 axial; S5 on C4 equatorial; C8 on C7 equatorial; C11 on C10 axial; P18 on C10 equatorial", "energy_above_the_lowest_kcal_per_mol": 4.49}
{"conformer": "5", "shape": "N3-C4-S5-H31 77°; C7-C10-C11-S12 74°; C10-C11-S12-C13 -78°; C11-S12-C13-C14 -97°; C7-C10-P18-C19 73°; C1 on C2 equatorial; S5 on C4 axial; C8 on C7 axial; C11 on C10 equatorial; P18 on C10 axial", "energy_above_the_lowest_kcal_per_mol": 5.61}